# Calculated conformers of CS[C@]1(N)NCO[C@H]1C (isolated molecules, atoms numbered as in the SMILES, hydrogens last, ±0.004 eV)

conformer	shape	relative energy (eV)
1	C1-S2-C3-N4 52°; S2-C3-N4-H13 51°	0.000
2	C1-S2-C3-N4 62°; S2-C3-N4-H13 167°	0.029
3	C1-S2-C3-N4 -66°; S2-C3-N4-H13 -58°	0.076
4	C1-S2-C3-N4 173°; S2-C3-N4-H13 -62°	0.086
5	C1-S2-C3-N4 -58°; S2-C3-N4-H13 -68°	0.099